# Calculated geometry (isolated molecules, Å, at the energy minimum)

## CC(=O)c1snnc1[C@H](O)[C@H]1CCC[C@@H]2CC[C@@H]21, C13H18N2O2S

36
CC(=O)c1snnc1[C@H](O)[C@H]1CCC[C@@H]2CC[C@@H]21 C13H18N2O2S
C -0.881 2.987 -1.173
H 0.338 1.895 -2.594
H 0.686 -5.262 0.093
O -0.938 -2.799 -0.755
S 2.360 -2.949 1.349
H -1.080 -5.097 0.248
C -1.544 1.644 0.866
H -0.001 -4.627 1.583
C -0.365 1.692 -1.788
C -0.657 0.454 0.397
C -0.005 0.485 1.805
H 1.142 1.416 -0.302
H -2.851 2.331 -0.677
O 1.893 -0.076 -2.360
H -0.046 3.516 -0.704
C -0.123 -4.654 0.500
C -1.968 2.693 -0.144
H -0.534 -0.167 2.500
H -2.424 1.235 1.366
H 0.274 2.645 1.579
H 1.065 0.291 1.874
H -0.831 2.284 2.917
C 0.314 0.832 -0.727
H -2.267 3.606 0.377
N 2.797 -0.858 0.146
H -1.203 1.133 -2.221
C -0.481 1.948 1.943
C 1.592 -1.286 -0.332
H -1.198 -0.452 0.121
H 0.158 -0.983 -1.871
N 3.325 -1.624 1.040
C 0.937 -0.414 -1.368
H 2.674 0.252 -1.902
H -1.275 3.646 -1.947
C -0.052 -3.263 -0.070
C 1.171 -2.473 0.231

Rotational constants (GHz): 0.632, 0.266, 0.258

## CO[C@H]1[C@H](O)[C@@H](O)[C@H]1/C(=N\c1ncc[nH]1)Sc1n[nH]c(CCO)n1, C13H18N6O4S

42
CO[C@H]1[C@H](O)[C@@H](O)[C@H]1/C(=N\c1ncc[nH]1)Sc1n[nH]c(CCO)n1 C13H18N6O4S
N 0.851 -0.446 2.283
H 5.494 1.301 -3.729
N -0.942 0.700 2.855
H -4.642 -0.211 0.982
H 2.480 3.407 -2.405
H -3.261 -0.394 -0.844
H 0.208 -3.335 -0.231
H -1.417 -3.624 -0.890
C 0.277 1.344 -2.060
H -2.377 -1.238 2.715
H -0.616 -2.053 -1.142
C -2.553 -1.873 0.659
C 0.796 -0.483 3.658
C 2.355 1.303 -2.326
H 3.804 -0.152 -2.725
H -3.221 -2.551 0.120
N -0.361 0.530 0.504
H -3.864 -2.821 3.120
C 4.482 1.687 -3.596
O -4.226 -2.170 2.517
C -3.167 -1.411 1.984
H 1.513 -0.900 1.681
O -1.279 -2.427 0.797
H 3.938 1.580 -4.538
H -0.690 0.465 4.973
S -1.378 0.814 -1.894
O -3.526 1.103 1.997
C -1.402 0.311 -0.192
C -2.687 -0.415 0.081
N 0.589 2.628 -2.117
C -0.756 -2.879 -0.440
H 4.955 3.566 -3.882
O 4.521 3.056 -3.196
C -3.612 -0.098 1.320
N 1.925 2.577 -2.282
N 1.328 0.485 -2.192
C -0.311 0.239 3.993
H -2.639 1.149 2.408
C 3.783 0.912 -2.498
H 1.529 -0.996 4.251
H 4.324 1.068 -1.563
C -0.226 0.250 1.847

Rotational constants (GHz): 0.416, 0.125, 0.116